Geometry (computed, gas phase, Å, at the energy minimum)

NC(=O)[C@H]1CS[C@H]2O[C@@H](B(O)O)C[C@@]2(F)C1, C8H13BFNO4S:

29
NC(=O)[C@H]1CS[C@H]2O[C@@H](B(O)O)C[C@@]2(F)C1
N 0.126 1.480 3.367
C -0.042 0.134 3.464
O 0.284 -0.497 4.451
C -0.664 -0.535 2.248
C -1.939 0.174 1.762
S -1.623 1.413 0.477
C -1.148 0.171 -0.746
O -0.499 0.804 -1.821
C 0.245 -0.236 -2.490
B 1.268 0.444 -3.485
O 1.391 1.792 -3.544
O 2.042 -0.360 -4.257
C 0.868 -1.016 -1.331
C -0.181 -0.922 -0.222
F -0.908 -2.116 -0.158
C 0.399 -0.645 1.143
H -0.043 1.965 2.503
H 0.607 1.948 4.113
H -0.938 -1.535 2.578
H -2.443 0.688 2.577
H -2.635 -0.556 1.348
H -2.055 -0.338 -1.091
H -0.461 -0.886 -3.022
H 0.771 2.215 -2.942
H 2.642 0.139 -4.815
H 1.790 -0.538 -0.999
H 1.079 -2.054 -1.570
H 0.951 0.293 1.064
H 1.116 -1.426 1.397

Rotational constants (GHz): 0.924, 0.262, 0.252

NC(=O)[C@H]1CSC[C@@H]1NC(=O)c1sccc1NO, C10H13N3O3S2:

31
NC(=O)[C@H]1CSC[C@@H]1NC(=O)c1sccc1NO
N -0.083 -3.279 0.257
C 0.712 -2.973 1.309
O 1.320 -3.803 1.960
C 0.782 -1.473 1.588
C 1.382 -1.168 2.967
S 2.604 0.160 2.759
C 2.996 -0.488 1.119
C 1.640 -0.776 0.494
N 1.036 0.468 0.055
C -0.094 0.439 -0.690
O -0.566 -0.629 -1.102
C -0.725 1.714 -1.014
S -0.038 3.254 -0.635
C -1.337 4.073 -1.379
C -2.267 3.224 -1.900
C -1.922 1.859 -1.692
N -2.741 0.796 -2.047
O -3.488 1.087 -3.220
H -0.425 -2.541 -0.342
H -0.088 -4.230 -0.064
H -0.230 -1.079 1.512
H 1.877 -2.059 3.347
H 0.633 -0.841 3.683
H 3.564 -1.413 1.215
H 3.574 0.236 0.550
H 1.739 -1.414 -0.383
H 1.239 1.286 0.612
H -1.347 5.149 -1.400
H -3.154 3.539 -2.424
H -2.200 -0.049 -2.195
H -4.394 0.932 -2.942

Rotational constants (GHz): 0.589, 0.206, 0.161

NC(=O)[C@H]1CSCC[C@@H]1F, C6H10FNOS:

20
NC(=O)[C@H]1CSCC[C@@H]1F
N 0.435 2.448 -1.728
C 0.727 1.139 -1.509
O 1.632 0.559 -2.077
C -0.181 0.417 -0.522
C -0.601 -0.924 -1.123
S -1.699 -1.856 -0.041
C -0.616 -1.901 1.402
C -0.201 -0.506 1.846
C 0.586 0.211 0.774
F 0.942 1.470 1.265
H -0.133 2.944 -1.067
H 1.111 2.976 -2.251
H -1.069 1.013 -0.304
H -1.150 -0.762 -2.050
H 0.285 -1.511 -1.362
H 0.258 -2.513 1.174
H -1.178 -2.403 2.187
H 0.421 -0.569 2.741
H -1.086 0.084 2.089
H 1.519 -0.316 0.555

Rotational constants (GHz): 1.789, 0.854, 0.663